Relaxed molecules, computed positions (bohr). Atoms in the order of the SMILES, hydrogens last

| atom | x (bohr) | y (bohr) | z (bohr) |
| --- | --- | --- | --- |
| O1 | -3.626 | 3.229 | -5.828 |
| C2 | -1.816 | 1.973 | -5.354 |
| C3 | 0.083 | 1.028 | -7.256 |
| C4 | -1.129 | 0.679 | -9.806 |
| F5 | 0.695 | 0.191 | -11.548 |
| F6 | -2.683 | -1.362 | -9.749 |
| O7 | -1.085 | 1.199 | -3.013 |
| N8 | -2.688 | 2.160 | -1.103 |
| C9 | -2.009 | 1.266 | 1.025 |
| O10 | -0.131 | -0.400 | 1.372 |
| C11 | 0.611 | -0.831 | 3.851 |
| C12 | 0.950 | 1.143 | 5.543 |
| C13 | 1.754 | 0.590 | 7.987 |
| C14 | 2.235 | -1.889 | 8.699 |
| C15 | 1.915 | -3.838 | 6.962 |
| C16 | 1.095 | -3.317 | 4.523 |
| H17 | 0.929 | -0.742 | -6.645 |
| H18 | 1.579 | 2.436 | -7.415 |
| H19 | -2.221 | 2.301 | -10.430 |
| H20 | -3.081 | 1.866 | 2.660 |
| H21 | 0.627 | 3.074 | 4.961 |
| H22 | 2.019 | 2.112 | 9.321 |
| H23 | 2.866 | -2.303 | 10.596 |
| H24 | 2.292 | -5.769 | 7.505 |
| H25 | 0.816 | -4.794 | 3.142 |

Bonds of each atom but hydrogen, with their lengths:
O1: C2 2.254
C2: O1 2.254, C3 2.849, O7 2.572
C3: C2 2.849, C4 2.845, H17 2.055, H18 2.061
C4: C3 2.845, F5 2.569, F6 2.566, H19 2.052
F5: C4 2.569
F6: C4 2.566
O7: C2 2.572, N8 2.672
N8: O7 2.672, C9 2.406
C9: N8 2.406, O10 2.534, H20 2.045
O10: C9 2.534, C11 2.623
C11: O10 2.623, C12 2.622, C16 2.620
C12: C11 2.622, C13 2.632, H21 2.043
C13: C12 2.632, C14 2.624, H22 2.041
C14: C13 2.624, C15 2.630, H23 2.042
C15: C14 2.630, C16 2.625, H24 2.041
C16: C11 2.620, C15 2.625, H25 2.041

Double bonds: O1=C2, N8=C9
Aromatic bonds: C11:C12, C11:C16, C12:C13, C13:C14, C14:C15, C15:C16

N8=C9 Z: O7 and O10 on the same side

SMILES: O=C(CC(F)F)O/N=C\Oc1ccccc1

---

| atom | x (bohr) | y (bohr) | z (bohr) |
| --- | --- | --- | --- |
| C1 | -4.332 | -1.023 | -6.318 |
| C2 | -1.744 | -1.588 | -5.218 |
| C3 | -1.177 | -0.022 | -2.911 |
| O4 | -2.575 | 1.524 | -1.993 |
| O5 | 1.123 | -0.576 | -1.982 |
| C6 | 1.915 | 0.848 | 0.215 |
| C7 | 4.758 | 0.622 | 0.313 |
| C8 | 0.614 | -0.220 | 2.538 |
| C9 | 0.907 | 1.417 | 4.864 |
| C10 | -0.358 | 0.457 | 7.227 |
| O11 | 2.053 | 3.398 | 4.824 |
| H12 | -4.668 | -2.185 | -7.981 |
| H13 | -4.479 | 0.953 | -6.859 |
| H14 | -5.813 | -1.401 | -4.944 |
| H15 | -0.243 | -1.239 | -6.586 |
| H16 | -1.564 | -3.570 | -4.676 |
| H17 | 1.339 | 2.805 | -0.044 |
| H18 | 5.313 | -1.354 | 0.483 |
| H19 | 5.598 | 1.390 | -1.398 |
| H20 | 5.470 | 1.669 | 1.931 |
| H21 | -1.409 | -0.411 | 2.181 |
| H22 | 1.329 | -2.114 | 2.956 |
| H23 | -2.395 | 0.363 | 6.928 |
| H24 | 0.054 | 1.711 | 8.795 |
| H25 | 0.285 | -1.451 | 7.657 |

Bonds of each atom but hydrogen, with their lengths:
C1: C2 2.868, H12 2.056, H13 2.054, H14 2.055
C2: C1 2.868, C3 2.845, H15 2.061, H16 2.063
C3: C2 2.845, O4 2.278, O5 2.542
O4: C3 2.278
O5: C3 2.542, C6 2.735
C6: O5 2.735, C7 2.854, C8 2.869, H17 2.056
C7: C6 2.854, H18 2.059, H19 2.055, H20 2.055
C8: C6 2.869, C9 2.859, H21 2.063, H22 2.067
C9: C8 2.859, C10 2.847, O11 2.289
C10: C9 2.847, H23 2.061, H24 2.050, H25 2.059
O11: C9 2.289

Double bonds: C3=O4, C9=O11

C6 [C@H]: H17, C7, C8 anticlockwise seen from O5

SMILES: CCC(=O)O[C@H](C)CC(C)=O